Bond lengths and angles, computed (gas phase, atoms numbered as in the SMILES, hydrogens last)

**N#C[C@H]1[C@@H]2[C@@H](c3ccco3)[C@H]12**

bond,length (Å)
N1#C2,1.157
C2-C3,1.446
C3-C4,1.498
C4-C5,1.497
C5-C6,1.470
C6:C7,1.359
C7:C8,1.432
C8:C9,1.354
C9:O10,1.362
C5-C11,1.497
C11-C3,1.498
C11-C4,1.481
O10:C6,1.359

angle,value (degrees)
N1-C2-C3,179.8
C2-C3-C4,116.9
C2-C3-C11,116.8
C4-C3-C11,59.3
C3-C4-C5,97.9
C3-C4-C11,60.4
C5-C4-C11,60.4
C4-C5-C6,117.2
C4-C5-C11,59.3
C6-C5-C11,117.2
C5-C6-C7,133.5
C5-C6-O10,116.1
C7-C6-O10,110.4
C6-C7-C8,106.1

**N#C[C@H]1[C@@H]2[C@@H](c3cccs3)[C@H]12**

bond,length (Å)
N1#C2,1.157
C2-C3,1.445
C3-C4,1.498
C4-C5,1.498
C5-C6,1.478
C6:C7,1.370
C7:C8,1.421
C8:C9,1.365
C9:S10,1.711
C5-C11,1.498
C11-C3,1.498
C11-C4,1.481
S10:C6,1.717

angle,value (degrees)
N1-C2-C3,179.9
C2-C3-C4,116.8
C2-C3-C11,116.8
C4-C3-C11,59.3
C3-C4-C5,98.0
C3-C4-C11,60.4
C5-C4-C11,60.4
C4-C5-C6,117.4
C4-C5-C11,59.3
C6-C5-C11,117.3
C5-C6-C7,128.6
C5-C6-S10,120.4
C7-C6-S10,111.0
C6-C7-C8,112.7

**N#CC[C@@H]1[C@H]2[C@@H](CCl)[C@@H]12**

bond,length (Å)
N1#C2,1.156
C2-C3,1.463
C3-C4,1.517
C4-C5,1.494
C5-C6,1.495
C6-C7,1.503
C7-Cl8,1.789
C6-C9,1.488
C9-C4,1.489
C9-C5,1.509

angle,value (degrees)
N1-C2-C3,178.8
C2-C3-C4,113.0
C3-C4-C5,119.0
C3-C4-C9,119.0
C5-C4-C9,60.8
C4-C5-C6,99.6
C4-C5-C9,59.4
C6-C5-C9,59.4
C5-C6-C7,121.6
C5-C6-C9,60.8
C7-C6-C9,123.1
C6-C7-Cl8,110.6
C6-C9-C4,100.1
C6-C9-C5,59.8

**N#Cc1ccc([C@@H]2[C@H]3[C@H](C(N)=O)[C@@H]23)cc1**

bond,length (Å)
N1#C2,1.158
C2-C3,1.434
C3:C4,1.395
C4:C5,1.387
C5:C6,1.394
C6-C7,1.485
C7-C8,1.498
C8-C9,1.494
C9-C10,1.499
C10-N11,1.356
C10=O12,1.216
C9-C13,1.494
C6:C14,1.398
C14:C15,1.385
C15:C3,1.397
C13-C7,1.498
C13-C8,1.479

angle,value (degrees)
N1-C2-C3,179.9
C2-C3-C4,120.0
C2-C3-C15,120.0
C4-C3-C15,120.0
C3-C4-C5,119.6
C4-C5-C6,121.0
C5-C6-C7,119.7
C5-C6-C14,118.9
C7-C6-C14,121.4
C6-C7-C8,118.3
C6-C7-C13,118.1
C8-C7-C13,59.1
C7-C8-C9,98.7
C7-C8-C13,60.4